Calculated isomers (gas phase, 298.15 K)

C9H7ClN2 (±0.02 eV)

isomer	ΔH relative to the lowest isomer listed (eV)
Clc1nc(-c2ccccc2)c[nH]1	0.249
Clc1c[nH]c(-c2ccccc2)n1	0.200
Cc1ncnc2ccc(Cl)cc12	0.000

C19H28ClNOS (±0.014 eV)

isomer	ΔH relative to the lowest isomer listed (eV)
CO[C@H]1CC[C@H](C[C@H](N)Cc2c(Cl)cccc2SC)[C@@H]2C[C@H]2C1	0.495
CO[C@H]1CC[C@H](C[C@H](N)Cc2c(Cl)cccc2SC)[C@H]2C[C@@H]2C1	0.437
CO[C@H]1CC[C@H](C[C@H](N)Cc2c(Cl)cccc2SC)[C@@H]2C[C@@H]2C1	0.136
CO[C@H]1CC[C@H](C[C@H](N)Cc2c(Cl)cccc2SC)[C@H]2C[C@H]2C1	0.000

C8H8O4 (±0.01 eV)

isomer	ΔH relative to the lowest isomer listed (eV)
C#C/C(O)=C\C(=O)CCC(=O)O	0.411
C#C/C(O)=C/C(=O)CCC(=O)O	0.000

C4H9BO2 (±0.007 eV)

isomer	ΔH relative to the lowest isomer listed (eV)
CC/C=C\B(O)O	0.076
CC/C=C/B(O)O	0.000

C4H9O3PS (±0.008 eV)

isomer	ΔH relative to the lowest isomer listed (eV)
COC(=O)C[P@H][S@@](C)=O	0.094
COC(=O)C[P@H][S@](C)=O	0.000

C9H16O2 (±0.009 eV)

isomer	ΔH relative to the lowest isomer listed (eV)
C=CO[C@H](/C=C\COC)CC	0.096
C=CO[C@H](/C=C/COC)CC	0.000

C14H18O2Si (±0.03 eV)

isomer	ΔH relative to the lowest isomer listed (eV)
C=C/C=C(\Oc1ccccc1)C(=O)[Si](C)(C)C	0.899
COc1ccc(-c2ccc([Si](C)(C)C)o2)cc1	0.000

C7H7N (±0.008 eV)

isomer	ΔH relative to the lowest isomer listed (eV)
CC#C[C@H]1C[C@H]1C#N	0.021
CC#C[C@H]1C[C@@H]1C#N	0.000